Calculated conformers (isolated molecules, atoms numbered as in the SMILES, hydrogens last, from a machine-learned potential, ±0.1 kcal/mol)

CC/C=C/[C@@H](O)c1ccc(C)cc1

| conformer | shape | ΔE (kcal/mol) |
| --- | --- | --- |
| 1 | C1-C2-C3-C4 -119°; C3-C4-C5-O6 116°; C4-C5-O6-H22 -49°; C4-C5-C7-C8 67° | 0.00 |
| 2 | C1-C2-C3-C4 119°; C3-C4-C5-O6 117°; C4-C5-O6-H22 -48°; C4-C5-C7-C8 79° | 0.06 |
| 3 | C1-C2-C3-C4 1°; C3-C4-C5-O6 117°; C4-C5-O6-H22 -48°; C4-C5-C7-C8 79° | 0.07 |
| 4 | C1-C2-C3-C4 120°; C3-C4-C5-O6 123°; C4-C5-O6-H22 169°; C4-C5-C7-C8 -76° | 0.51 |
| 5 | C1-C2-C3-C4 120°; C3-C4-C5-O6 123°; C4-C5-O6-H22 169°; C4-C5-C7-C8 106° | 0.54 |

CN(C)[C@@H](O)CC(=O)CC(F)(F)F

| conformer | shape | ΔE (kcal/mol) |
| --- | --- | --- |
| 1 | C1-N2-C4-O5 163°; N2-C4-O5-H21 -48°; N2-C4-C6-C7 174°; C4-C6-C7-O8 -79°; C6-C7-C9-C10 79° | 0.00 |
| 2 | C1-N2-C4-O5 -69°; N2-C4-O5-H21 -49°; N2-C4-C6-C7 173°; C4-C6-C7-O8 -76°; C6-C7-C9-C10 74° | 0.03 |
| 3 | C1-N2-C4-O5 -57°; N2-C4-O5-H21 -170°; N2-C4-C6-C7 172°; C4-C6-C7-O8 11°; C6-C7-C9-C10 90°; hydrogen bond O5-H···O8 2.12 Å | 0.17 |
| 4 | C1-N2-C4-O5 -69°; N2-C4-O5-H21 -50°; N2-C4-C6-C7 172°; C4-C6-C7-O8 -78°; C6-C7-C9-C10 -175° | 0.42 |
| 5 | C1-N2-C4-O5 163°; N2-C4-O5-H21 -45°; N2-C4-C6-C7 -176°; C4-C6-C7-O8 131°; C6-C7-C9-C10 -64° | 1.26 |

CC(C)(C)C[C@@H]1CN[C@@H]1[C@@](C#N)(Oc1c[nH]c(C(=O)O)c1)C(=O)O

| conformer | shape | ΔE (kcal/mol) |
| --- | --- | --- |
| 1 | C1-C2-C5-C6 59°; C2-C5-C6-C7 -79°; N8-C9-C10-C11 -177°; C9-C10-O13-C14 -180°; C10-O13-C14-C15 -89°; hydrogen bond O24-H···N8 1.77 Å | 0.00 |
| 2 | C1-C2-C5-C6 62°; C2-C5-C6-C7 -76°; N8-C9-C10-C11 -175°; C9-C10-O13-C14 174°; C10-O13-C14-C15 15° | 1.02 |
| 3 | C1-C2-C5-C6 61°; C2-C5-C6-C7 -76°; N8-C9-C10-C11 -52°; C9-C10-O13-C14 177°; C10-O13-C14-C15 5° | 1.80 |
| 4 | C1-C2-C5-C6 -67°; C2-C5-C6-C7 -89°; N8-C9-C10-C11 -171°; C9-C10-O13-C14 -173°; C10-O13-C14-C15 -98° | 3.03 |
| 5 | C1-C2-C5-C6 -55°; C2-C5-C6-C7 -150°; N8-C9-C10-C11 -57°; C9-C10-O13-C14 173°; C10-O13-C14-C15 79° | 3.81 |

CC(C)(C)C[C@@H]1CN[C@H]1[C@@](C#N)(Oc1c[nH]c(C(=O)O)c1)C(=O)O

| conformer | shape | ΔE (kcal/mol) |
| --- | --- | --- |
| 1 | C1-C2-C5-C6 176°; C2-C5-C6-C7 -83°; N8-C9-C10-C11 57°; C9-C10-O13-C14 174°; C10-O13-C14-C15 80° | 0.00 |
| 2 | C1-C2-C5-C6 56°; C2-C5-C6-C7 -86°; N8-C9-C10-C11 51°; C9-C10-O13-C14 -178°; C10-O13-C14-C15 89° | 0.58 |
| 3 | C1-C2-C5-C6 55°; C2-C5-C6-C7 180°; N8-C9-C10-C11 49°; C9-C10-O13-C14 -174°; C10-O13-C14-C15 -92° | 1.71 |
| 4 | C1-C2-C5-C6 168°; C2-C5-C6-C7 177°; N8-C9-C10-C11 57°; C9-C10-O13-C14 177°; C10-O13-C14-C15 7° | 1.91 |
| 5 | C1-C2-C5-C6 56°; C2-C5-C6-C7 -87°; N8-C9-C10-C11 50°; C9-C10-O13-C14 176°; C10-O13-C14-C15 14° | 2.74 |

CC(C)(C)C[C@@H]1CN[C@H]1[C@](C#N)(Oc1c[nH]c(C(=O)O)c1)C(=O)O

| conformer | shape | ΔE (kcal/mol) |
| --- | --- | --- |
| 1 | C1-C2-C5-C6 57°; C2-C5-C6-C7 -87°; N8-C9-C10-C11 169°; C9-C10-O13-C14 -177°; C10-O13-C14-C15 -11° | 0.00 |
| 2 | C1-C2-C5-C6 57°; C2-C5-C6-C7 -88°; N8-C9-C10-C11 173°; C9-C10-O13-C14 -177°; C10-O13-C14-C15 172° | 0.22 |
| 3 | C1-C2-C5-C6 55°; C2-C5-C6-C7 -87°; N8-C9-C10-C11 53°; C9-C10-O13-C14 -172°; C10-O13-C14-C15 -72° | 0.52 |
| 4 | C1-C2-C5-C6 177°; C2-C5-C6-C7 -85°; N8-C9-C10-C11 163°; C9-C10-O13-C14 58°; C10-O13-C14-C15 78° | 0.69 |
| 5 | C1-C2-C5-C6 175°; C2-C5-C6-C7 -83°; N8-C9-C10-C11 50°; C9-C10-O13-C14 174°; C10-O13-C14-C15 97° | 1.65 |

CC(=O)NCN(C)C(=O)CCN

| conformer | shape | ΔE (kcal/mol) |
| --- | --- | --- |
| 1 | C1-C2-N4-C5 -174°; C2-N4-C5-N6 80°; N4-C5-N6-C7 -99°; C5-N6-C8-O9 4°; N6-C8-C10-C11 178° | 0.00 |
| 2 | C1-C2-N4-C5 172°; C2-N4-C5-N6 -97°; N4-C5-N6-C7 74°; C5-N6-C8-O9 156°; N6-C8-C10-C11 115°; hydrogen bond N4-H···N12 2.11 Å | 1.13 |
| 3 | C1-C2-N4-C5 175°; C2-N4-C5-N6 -79°; N4-C5-N6-C7 99°; C5-N6-C8-O9 -4°; N6-C8-C10-C11 83° | 2.17 |
| 4 | C1-C2-N4-C5 176°; C2-N4-C5-N6 -82°; N4-C5-N6-C7 98°; C5-N6-C8-O9 -4°; N6-C8-C10-C11 177° | 2.48 |
| 5 | C1-C2-N4-C5 172°; C2-N4-C5-N6 -79°; N4-C5-N6-C7 101°; C5-N6-C8-O9 -3°; N6-C8-C10-C11 82° | 2.59 |